Calculated enthalpies of isomers (isolated molecules, 298.15 K, machine-learned potential, ±0.2 kcal/mol)

C5H8ClNO:

{"isomer": "O=C[C@@H]1CC[C@H](Cl)N1", "delta_h_relative_to_the_lowest_isomer_listed_kcal_per_mol": 0.0}
{"isomer": "O=C[C@@H]1CC[C@@H](Cl)N1", "delta_h_relative_to_the_lowest_isomer_listed_kcal_per_mol": 0.5}

C13H17N3O2:

{"isomer": "O=C(Nc1ccccc1)N[C@@H]1N[C@@H]2CCC[C@@H]2O1", "delta_h_relative_to_the_lowest_isomer_listed_kcal_per_mol": 0.0}
{"isomer": "O=C(Nc1ccccc1)N[C@@H]1N[C@H]2CCC[C@H]2O1", "delta_h_relative_to_the_lowest_isomer_listed_kcal_per_mol": 0.5}
{"isomer": "O=C(Nc1ccccc1)N[C@@H]1N[C@@H]2CCC[C@H]2O1", "delta_h_relative_to_the_lowest_isomer_listed_kcal_per_mol": 13.8}
{"isomer": "O=C(Nc1ccccc1)N[C@@H]1N[C@H]2CCC[C@@H]2O1", "delta_h_relative_to_the_lowest_isomer_listed_kcal_per_mol": 14.9}